# Calculated bond strengths (isolated molecules, 298.15 K, some bonds left out, ±1.8 kJ/mol)

## C[Si](C)(C)C[SiH3]

bond: radicals formed; bond dissociation enthalpy (kJ/mol)
C-Si: [CH3] + C[Si](C)C[SiH3]; 387
C-Si: C[Si](C)C + [CH2][SiH3]; 389
C-Si: [CH2][Si](C)(C)C + [SiH3]; 371
C-H: [CH2][Si](C)(C)C[SiH3] + [H]; 424
Si-H: C[Si](C)(C)C[SiH2] + [H]; 384

## ClC[SiH2]C1CC1

C-Cl: [Cl] + [CH2][SiH2]C1CC1; 338
C-Si: [CH2]Cl + [SiH2]C1CC1; 356
C-Si: [SiH2]CCl + [CH]1CC1; 408
C-H: Cl[CH][SiH2]C1CC1 + [H]; 395
Si-H: ClC[SiH]C1CC1 + [H]; 388
C-H: ClC[SiH2][C]1CC1 + [H]; 429
C-H: ClC[SiH2]C1[CH]C1 + [H]; 451

## FC(F)(F)C[SiH3]

C-F: [F] + F[C](F)C[SiH3]; 530
C-C: F[C](F)F + [CH2][SiH3]; 413
C-Si: [CH2]C(F)(F)F + [SiH3]; 373
C-H: FC(F)(F)[CH][SiH3] + [H]; 425
Si-H: FC(F)(F)C[SiH2] + [H]; 389

## FC(F)(F)OC[SiH3]

C-F: [F] + F[C](F)OC[SiH3]; 537
C-O: F[C](F)F + [O]C[SiH3]; 408
C-O: [O]C(F)(F)F + [CH2][SiH3]; 384
C-Si: [CH2]OC(F)(F)F + [SiH3]; 346
C-H: FC(F)(F)O[CH][SiH3] + [H]; 396
Si-H: FC(F)(F)OC[SiH2] + [H]; 389

## FC(F)C[SiH3]

C-F: [F] + F[CH]C[SiH3]; 503
C-C: F[CH]F + [CH2][SiH3]; 390
C-Si: [CH2]C(F)F + [SiH3]; 370
C-H: F[C](F)C[SiH3] + [H]; 420
C-H: FC(F)[CH][SiH3] + [H]; 424
Si-H: FC(F)C[SiH2] + [H]; 388

## FCC[SiH2]C1CO1

C-F: [F] + [CH2]C[SiH2]C1CO1; 466
C-C: [CH2]F + [CH2][SiH2]C1CO1; 376
C-Si: [CH2]CF + [SiH2]C1CO1; 373
C-Si: FCC[SiH2] + [CH]1CO1; 378
C-H: F[CH]C[SiH2]C1CO1 + [H]; 413
C-H: FC[CH][SiH2]C1CO1 + [H]; 412
Si-H: FCC[SiH]C1CO1 + [H]; 388
C-H: FCC[SiH2][C]1CO1 + [H]; 406
C-H: FCC[SiH2]C1[CH]O1 + [H]; 434

## FC[SiH2]C1CCC1

C-F: [F] + [CH2][SiH2]C1CCC1; 437
C-Si: [CH2]F + [SiH2]C1CCC1; 349
C-Si: FC[SiH2] + [CH]1CCC1; 362
C-H: F[CH][SiH2]C1CCC1 + [H]; 395
Si-H: FC[SiH]C1CCC1 + [H]; 387
C-H: FC[SiH2][C]1CCC1 + [H]; 397
C-H: FC[SiH2]C1[CH]CC1 + [H]; 410
C-H: FC[SiH2]C1C[CH]C1 + [H]; 417

## N#CC[SiH2]C(=O)O

C-C: [C]#N + [CH2][SiH2]C(=O)O; 497
C-Si: [CH2]C#N + O=C(O)[SiH2]; 339
C-Si: N#CC[SiH2] + O=[C]O; 350
C-O: N#CC[SiH2][C]=O + [OH]; 432
C-H: N#C[CH][SiH2]C(=O)O + [H]; 391
Si-H: N#CC[SiH]C(=O)O + [H]; 385
O-H: N#CC[SiH2]C([O])=O + [H]; 394